## Proton affinities of C#Cc1ccc(N)cc1 (computed, gas phase, 298.15 K, ±0.02 eV)

ion formed: atom, proton affinity (eV)
- C#Cc1ccc([NH3+])cc1: N, 9.007